Conformers (calculated, gas phase, atoms numbered as in the SMILES, hydrogens last, from a machine-learned potential, ±0.4 kJ/mol):

C=CCC#Cc1cccs1:

conformer: shape; ΔE (kJ/mol)
1: C1-C2-C3-C4 -2°; 0.00
2: C1-C2-C3-C4 124°; 3.00

C=CCCC#CC#CC:

conformer: shape | ΔE (kJ/mol)
1: C1-C2-C3-C4 121°; C2-C3-C4-C5 62° | 0.00
2: C1-C2-C3-C4 117°; C2-C3-C4-C5 178° | 0.41
3: C1-C2-C3-C4 0°; C2-C3-C4-C5 -180° | 1.17
4: C1-C2-C3-C4 117°; C2-C3-C4-C5 -65° | 1.53
5: C1-C2-C3-C4 0°; C2-C3-C4-C5 -69° | 2.97

C=CCCC#CC(F)(F)F:

1: C1-C2-C3-C4 120°; C2-C3-C4-C5 62° | 0.00
2: C1-C2-C3-C4 116°; C2-C3-C4-C5 179° | 0.22
3: C1-C2-C3-C4 116°; C2-C3-C4-C5 -65° | 0.49
4: C1-C2-C3-C4 0°; C2-C3-C4-C5 -180° | 0.79
5: C1-C2-C3-C4 -2°; C2-C3-C4-C5 -69° | 2.24

C=CCCC#CC=O:

1: C1-C2-C3-C4 119°; C2-C3-C4-C5 62° | 0.00
2: C1-C2-C3-C4 117°; C2-C3-C4-C5 178° | 0.54
3: C1-C2-C3-C4 -115°; C2-C3-C4-C5 65° | 1.02
4: C1-C2-C3-C4 120°; C2-C3-C4-C5 63° | 1.23
5: C1-C2-C3-C4 119°; C2-C3-C4-C5 -64° | 1.30

C=CCCC#CCF:

1: C1-C2-C3-C4 120°; C2-C3-C4-C5 62° | 0.00
2: C1-C2-C3-C4 117°; C2-C3-C4-C5 -65° | 0.92
3: C1-C2-C3-C4 -118°; C2-C3-C4-C5 65° | 1.05
4: C1-C2-C3-C4 0°; C2-C3-C4-C5 180° | 1.07
5: C1-C2-C3-C4 -1°; C2-C3-C4-C5 -69° | 2.65

C=CCCC#CCl:

1: C1-C2-C3-C4 120°; C2-C3-C4-C5 63° | 0.00
2: C1-C2-C3-C4 118°; C2-C3-C4-C5 178° | 0.21
3: C1-C2-C3-C4 0°; C2-C3-C4-C5 -180° | 0.98
4: C1-C2-C3-C4 117°; C2-C3-C4-C5 -65° | 1.05